Dissociation curves of COCCOC and Br, O···Br (computed, gas phase, molecules kept rigid in the shapes that they have in contact, zero with the same shapes far apart, from a machine-learned potential, ±0.1 kcal/mol)

| distance (Å) | interaction energy (kcal/mol) |
| --- | --- |
| 2.81 | -3.4 |
| 3.01 | -7.2 |
| 3.21 | -8.0 |
| 3.41 | -7.5 |
| 3.61 | -6.6 |
| 3.91 | -5.1 |
| 4.21 | -3.8 |
| 4.71 | -2.3 |
| 5.21 | -1.4 |
| 6.21 | -0.6 |
| 7.21 | -0.3 |
| 9.21 | -0.1 |